Reaction thermochemistry, calculated (isolated molecules, 298.15 K, ±0.8 kcal/mol)

| reaction | ΔH (kcal/mol) |
| --- | --- |
| CSc1cccc(CCC(C)C)c1 + ClCl -> CSc1cccc(C(Cl)CC(C)C)c1 + Cl | -29.5 |
| CSc1cccc(CCC(C)C)c1 + C -> CCC + CCCc1cccc(SC)c1 | 4.3 |
| CSc1cccc(CCC(C)C)c1 + ClCl -> CSc1cc(CCC(C)C)ccc1Cl + Cl | -27.8 |
| CSc1cccc(CCC(C)C)c1 + O[N+](=O)[O-] -> CSc1cc(CCC(C)C)ccc1[N+](=O)[O-] + O | -25.6 |
| CSc1cccc(CCC(C)C)c1 + ClCl -> CC(C)CCc1cccc(SCCl)c1 + Cl | -27.5 |
| CSc1cccc(CCC(C)C)c1 + ClCl -> CSc1ccc(Cl)c(CCC(C)C)c1 + Cl | -29.7 |
| CSc1cccc(CCC(C)C)c1 + OO -> CC(C)CCc1cccc(S(C)=O)c1 + O | -51.0 |
| CSc1cccc(CCC(C)C)c1 + O[N+](=O)[O-] -> CSc1cc(CCC(C)C)cc([N+](=O)[O-])c1 + O | -31.3 |
| CC(C)CNc1cccc(C#N)c1 + O -> CC(C)CNc1cccc(C(N)=O)c1 | -17.5 |
| CC(C)CNc1cccc(C#N)c1 + ClCl -> CC(C)(Cl)CNc1cccc(C#N)c1 + Cl | -33.7 |
| CC(C)CNc1cccc(C#N)c1 + ClCl -> CC(C)CNc1cc(Cl)cc(C#N)c1 + Cl | -28.6 |
| CC(C)CNc1cccc(C#N)c1 + ClCl -> CC(C)CNc1cccc(C#N)c1Cl + Cl | -28.7 |
| CC(C)CNc1cccc(C#N)c1 + O[N+](=O)[O-] -> CC(C)CNc1cc(C#N)ccc1[N+](=O)[O-] + O | -30.8 |
| CC(C)CNc1cccc(C#N)c1 + O[N+](=O)[O-] -> CC(C)CNc1cc(C#N)cc([N+](=O)[O-])c1 + O | -28.9 |
| CC(C)CNc1cccc(C#N)c1 + C -> CCC + CCNc1cccc(C#N)c1 | 4.5 |
| CC(C)CNc1cccc(C#N)c1 + ClCl -> CC(C)C(Cl)Nc1cccc(C#N)c1 + Cl | -33.5 |
| CC(C)c1ccc2cc(C(=O)O)oc2c1 + ClCl -> CC(CCl)c1ccc2cc(C(=O)O)oc2c1 + Cl | -28.5 |
| CC(C)c1ccc2cc(C(=O)O)oc2c1 + ClCl -> CC(C)c1ccc2c(Cl)c(C(=O)O)oc2c1 + Cl | -25.0 |
| CC(C)c1ccc2cc(C(=O)O)oc2c1 + O[N+](=O)[O-] -> CC(C)c1ccc2c([N+](=O)[O-])c(C(=O)O)oc2c1 + O | -22.8 |
| CC(C)c1ccc2cc(C(=O)O)oc2c1 + ClCl -> CC(C)c1cc(Cl)c2cc(C(=O)O)oc2c1 + Cl | -29.4 |
| CC(C)c1ccc2cc(C(=O)O)oc2c1 -> CC(C)c1ccc2ccoc2c1 + O=C=O | -5.6 |
| CC(C)c1ccc2cc(C(=O)O)oc2c1 + CN -> CNC(=O)c1cc2ccc(C(C)C)cc2o1 + O | -9.7 |
| CC(C)c1ccc2cc(C(=O)O)oc2c1 + C -> CC + CCc1ccc2cc(C(=O)O)oc2c1 | 3.9 |
| CC(C)c1ccc2cc(C(=O)O)oc2c1 + ClCl -> CC(C)(Cl)c1ccc2cc(C(=O)O)oc2c1 + Cl | -30.9 |
| NC(=O)COC(=O)C(O)C(=O)O + C -> CC(=O)OCC(N)=O + O=C(O)CO | 3.5 |
| NC(=O)COC(=O)C(O)C(=O)O + O -> N + O=C(O)COC(=O)C(O)C(=O)O | 5.9 |
| NC(=O)COC(=O)C(O)C(=O)O + ClCl -> NC(=O)COC(=O)C(O)(Cl)C(=O)O + Cl | -24.6 |
| NC(=O)COC(=O)C(O)C(=O)O + O -> NC(=O)CO + O=C(O)C(O)C(=O)O | 2.6 |
| NC(=O)COC(=O)C(O)C(=O)O -> NC(=O)COC(=O)CO + O=C=O | -5.4 |
| NC(=O)COC(=O)C(O)C(=O)O + ClCl -> NC(=O)C(Cl)OC(=O)C(O)C(=O)O + Cl | -24.8 |
| NC(=O)COC(=O)C(O)C(=O)O -> NC(=O)COC(=O)C(=O)C(=O)O + [H][H] | 29.8 |
| NC(=O)COC(=O)C(O)C(=O)O + C -> CC(O)C(=O)O + NC(=O)COC=O | 7.5 |